Enthalpies of isomers (computed, gas phase, 298.15 K)

**C9H11NO2S (±0.6 kcal/mol)**

isomer: enthalpy above the lowest of these (kcal/mol)
Nc1ccc(COC(=O)CS)cc1: 0.0
CC(=O)NCC(=O)Cc1cccs1: 1.0
CS(=O)(=O)[C@@H]1CCc2ncccc21: 9.1
O=C(O)N(c1cccs1)C1CCC1: 15.0
CC(=O)c1onc2c1[C@@H](C)CSC2: 32.9

**C9H11F2N3O2 (±0.7 kcal/mol)**

CCOc1cncc(N(C(C)=O)C(F)F)n1: 0.0
C=C(c1onnc1C(=O)CC(F)F)N(C)C: 63.8

**C16H22N2O2S (±0.3 kcal/mol)**

O=S(=O)(NC1CC1)[C@@]12CCC[C@@H]1Cc1ccccc1NC2: 0.0
O=S(=O)(NC1CC1)[C@@]12CCC[C@H]1Cc1ccccc1NC2: 3.6